# Vibrations of CP(C)c1cc(-c2ccc(Cl)cc2)on1, C11H11ClNOP, calculated (gas phase, harmonic)

Frequencies (harmonic, cm-1): 23, 30, 56, 71, 100, 164, 179, 188, 200, 224, 263, 283, 300, 346, 385, 410, 444, 467, 509, 548, 639, 662, 689, 693, 729, 734, 751, 803, 831, 839, 853, 891, 911, 929, 963, 969, 970, 987, 992, 1035, 1068, 1121, 1124, 1168, 1200, 1291, 1310, 1318, 1332, 1334, 1386, 1440, 1454, 1462, 1465, 1476, 1478, 1527, 1606, 1629, 1658, 3033, 3042, 3125, 3130, 3133, 3142, 3193, 3206, 3216, 3219, 3269
Zero-point energy: 122.4 kcal/mol
Entropy at 298.15 K (vibrations below 60 cm^-1 counted as 60): 512.4 J/(mol K)
Rotational constants (GHz): 2.003, 0.161, 0.153